Computed proton affinities of Cc1nc(COc2nc(SCNCN)oc2C(N)=O)ns1 (gas phase, 298.15 K, ±0.7 kcal/mol)

| ion formed | atom | proton affinity (kcal/mol) |
| --- | --- | --- |
| Cc1nc(COc2nc(SCNC[NH3+])oc2C(N)=O)ns1 | N | 237.2 |
| Cc1nc(COc2nc(SCNCN)oc2C(N)=[OH+])ns1 | O | 232.7 |
| Cc1[nH+]c(COc2nc(SCNCN)oc2C(N)=O)ns1 | N | 230.1 |
| Cc1nc(COc2nc(SCNCN)oc2C(N)=O)[nH+]s1 | N | 227.9 |
| Cc1nc(COc2[nH+]c(SCNCN)oc2C(N)=O)ns1 | N | 225.3 |